**Conformers, calculated (gas phase, atoms numbered as in the SMILES, hydrogens last, ±0.4 kJ/mol)**

O=CN1CCC[C@@H](NCC2OCCCO2)C1

| conformer | shape | energy above the lowest (kJ/mol) |
| --- | --- | --- |
| 1 | O1-C2-N3-C4 175°; C6-C7-N8-C9 -175°; C7-N8-C9-C10 177°; N8-C9-C10-O11 61°; C9 on C10 equatorial | 0.00 |
| 2 | O1-C2-N3-C4 -2°; C6-C7-N8-C9 -174°; C7-N8-C9-C10 -180°; N8-C9-C10-O11 -66°; C9 on C10 equatorial | 9.66 |
| 3 | O1-C2-N3-C4 176°; C6-C7-N8-C9 -69°; C7-N8-C9-C10 -175°; N8-C9-C10-O11 168°; C9 on C10 equatorial | 11.55 |
| 4 | O1-C2-N3-C4 178°; C6-C7-N8-C9 58°; C7-N8-C9-C10 119°; N8-C9-C10-O11 167°; C9 on C10 equatorial | 16.83 |
| 5 | O1-C2-N3-C4 -176°; C6-C7-N8-C9 -61°; C7-N8-C9-C10 -179°; N8-C9-C10-O11 176°; C9 on C10 equatorial | 24.61 |

Cc1ccc(CN)o1

| conformer | shape | energy above the lowest (kJ/mol) |
| --- | --- | --- |
| 1 | C4-C5-C6-N7 113°; C5-C6-N7-H16 -56° | 0.00 |
| 2 | C4-C5-C6-N7 115°; C5-C6-N7-H16 56° | 5.39 |

O=Cc1c[nH]c(Cc2ccccc2)n1

| conformer | shape | energy above the lowest (kJ/mol) |
| --- | --- | --- |
| 1 | O1-C2-C3-C4 1°; N5-C6-C7-C8 28°; C6-C7-C8-C9 75° | 0.00 |
| 2 | O1-C2-C3-C4 -1°; N5-C6-C7-C8 -28°; C6-C7-C8-C9 109° | 0.13 |
| 3 | O1-C2-C3-C4 -1°; N5-C6-C7-C8 -38°; C6-C7-C8-C9 -61° | 0.48 |
| 4 | O1-C2-C3-C4 -179°; N5-C6-C7-C8 26°; C6-C7-C8-C9 76° | 11.08 |